Calculated positions (bohr) and forces (hartree/bohr, ±0.00018), a distorted molecule. Atoms in the order of the SMILES, hydrogens last

## N/C=C(\CO)C1CC1

Energy above the relaxed shape: 0.0580 hartree

atom x y z Fx Fy Fz
N1 -4.566 -0.848 1.683 -0.0667 -0.0096 -0.0462
C2 -2.650 -0.725 -0.007 -0.0779 0.0139 -0.0888
C3 -0.261 -0.839 0.434 0.0461 0.0138 0.0073
C4 0.616 -0.943 2.994 0.0258 -0.0257 0.0950
O5 -0.476 1.012 4.713 0.0027 -0.0344 -0.0109
C6 1.707 -0.682 -1.447 0.0264 -0.0791 -0.0251
C7 3.203 1.459 -2.225 0.0559 0.1145 0.0587
C8 1.388 0.535 -3.940 -0.0236 -0.0361 -0.0938
H9 -6.333 -0.134 1.082 0.0373 -0.0157 0.0082
H10 -4.135 -0.186 3.282 0.0159 0.0221 0.0675
H11 -3.447 -0.474 -2.064 0.0240 -0.0086 0.0386
H12 2.733 -0.770 3.249 -0.0217 -0.0013 -0.0125
H13 0.157 -2.795 4.090 0.0022 0.0282 -0.0225
H14 -0.103 2.486 3.806 0.0021 0.0278 -0.0074
H15 2.892 -2.478 -1.612 -0.0198 0.0200 0.0043
H16 5.294 1.427 -2.712 -0.0312 -0.0059 0.0123
H17 2.651 3.368 -1.090 0.0161 -0.0432 -0.0316
H18 -0.320 1.524 -4.459 -0.0004 0.0045 0.0090
H19 2.136 -0.471 -5.748 -0.0129 0.0148 0.0379